**Electron affinities of radicals (computed, isolated molecules, 298.15 K, ±2 kJ/mol)**

radical	anion	electron affinity (kJ/mol)
COc1cnc([NH])nc1	COc1cnc([NH-])nc1	202
[NH]C(=O)CNC(=O)CC(=O)O	[NH-]C(=O)CNC(=O)CC(=O)O	377
NC(=O)[CH]NC(=O)CC(=O)O	NC(=O)[CH-]NC(=O)CC(=O)O	217
NC(=O)C[N]C(=O)CC(=O)O	NC(=O)C[N-]C(=O)CC(=O)O	397
NC(=O)CNC(=O)[CH]C(=O)O	NC(=O)CNC(=O)[CH-]C(=O)O	312
NC(=O)CNC(=O)CC([O])=O	NC(=O)CNC(=O)CC(=O)[O-]	427
[NH]c1ncnc(Nc2cc[nH]c2)n1	[NH-]c1ncnc(Nc2cc[nH]c2)n1	288
Nc1ncnc([N]c2cc[nH]c2)n1	Nc1ncnc([N-]c2cc[nH]c2)n1	224
Nc1ncnc(NC2=C[N]C=C2)n1	Nc1ncnc(Nc2cc[n-]c2)n1	218
[O]P(=O)(O)CC=CCc1ccccc1	O=P([O-])(O)CC=CCc1ccccc1	430
[CH2]C(=O)c1cccc(NC(=O)CC(C)C)c1	[CH2-]C(=O)c1cccc(NC(=O)CC(C)C)c1	215
CC(=O)c1cccc([N]C(=O)CC(C)C)c1	CC(=O)c1cccc([N-]C(=O)CC(C)C)c1	292
CC(=O)c1cccc(NC(=O)[CH]C(C)C)c1	CC(=O)c1cccc(NC(=O)[CH-]C(C)C)c1	198